Calculated positions (Å) and forces (eV/Å, ±0.009), a distorted molecule. Atoms in the order of the SMILES, hydrogens last

CC(=O)CC(O)O

Energy above the relaxed shape: 9.027 eV

atom  x (Å)   y (Å)   z (Å)   Fx (eV/Å)  Fy (eV/Å)  Fz (eV/Å)
C1    -0.610  2.043   0.459   2.654      -3.975     -11.350
C2    0.512   0.867   0.055   -1.134     5.655      6.592
O3    1.356   0.830   0.936   1.221      -1.438     -0.901
C4    0.344   -0.085  -0.983  -2.700     2.792      -1.137
C5    0.062   -1.360  -0.318  -2.398     -4.076     -2.498
O6    -0.986  -1.582  0.487   4.257      40.844     -17.755
O7    1.034   -1.972  0.268   5.179      -2.689     1.166
H8    -1.410  1.425   0.265   -2.781     -0.201     0.444
H9    -0.432  2.752   -0.552  -1.074     -1.666     2.043
H10   -0.450  2.696   1.122   1.205      3.760      6.059
H11   1.281   0.113   -1.487  0.103      -1.460     -0.844
H12   -0.562  0.321   -1.556  1.390      -1.115     0.225
H13   -0.066  -2.088  -0.981  -1.362     -1.965     -4.939
H14   -1.135  -2.165  0.804   -7.877     -37.008    19.060
H15   1.302   -1.250  0.726   3.316      2.545      3.835